# Conformers (calculated, isolated molecules, atoms numbered as in the SMILES, hydrogens last, ±0.4 kJ/mol)

## C[C@H]1C[C@H](CCOCCO)C[C@@](CO)(C(=O)O)C1

conformer,shape,relative energy (kJ/mol)
1,C3-C4-C5-C6 174°; C4-C5-C6-O7 -57°; C5-C6-O7-C8 164°; C6-O7-C8-C9 -174°; O7-C8-C9-O10 56°; hydrogen bond O10-H···O7 2.22 Å; hydrogen bond O14-H···O16 2.07 Å; hydrogen bond O17-H···O10 2.28 Å,0.00
2,C3-C4-C5-C6 173°; C4-C5-C6-O7 -57°; C5-C6-O7-C8 174°; C6-O7-C8-C9 -88°; O7-C8-C9-O10 -68°; hydrogen bond O10-H···O16 2.13 Å; hydrogen bond O17-H···O10 1.95 Å,7.59
3,C3-C4-C5-C6 68°; C4-C5-C6-O7 172°; C5-C6-O7-C8 73°; C6-O7-C8-C9 167°; O7-C8-C9-O10 -60°; C1 on C2 axial; C5 on C4 equatorial; C13 on C12 equatorial; C15 on C12 axial,11.36
4,C3-C4-C5-C6 62°; C4-C5-C6-O7 173°; C5-C6-O7-C8 74°; C6-O7-C8-C9 168°; O7-C8-C9-O10 -60°; hydrogen bond O14-H···O16 2.10 Å,15.15
5,C3-C4-C5-C6 67°; C4-C5-C6-O7 -71°; C5-C6-O7-C8 -82°; C6-O7-C8-C9 173°; O7-C8-C9-O10 -62°; hydrogen bond O14-H···O16 2.08 Å,15.78

## C[C@H]1C[C@@H](CCOCCO)C[C@](CO)(C(=O)O)C1

conformer,shape,relative energy (kJ/mol)
1,C3-C4-C5-C6 178°; C4-C5-C6-O7 47°; C5-C6-O7-C8 70°; C6-O7-C8-C9 -172°; O7-C8-C9-O10 60°; C1 on C2 equatorial; C5 on C4 equatorial; C13 on C12 equatorial; C15 on C12 axial; hydrogen bond O10-H···O7 2.26 Å,0.00
2,C3-C4-C5-C6 -154°; C4-C5-C6-O7 -66°; C5-C6-O7-C8 163°; C6-O7-C8-C9 -99°; O7-C8-C9-O10 65°; C1 on C2 equatorial; C5 on C4 equatorial; C13 on C12 equatorial; C15 on C12 axial; hydrogen bond O10-H···O16 1.93 Å; hydrogen bond O17-H···O14 1.81 Å,2.18
3,C3-C4-C5-C6 93°; C4-C5-C6-O7 -55°; C5-C6-O7-C8 165°; C6-O7-C8-C9 -160°; O7-C8-C9-O10 59°; C1 on C2 equatorial; C5 on C4 equatorial; C13 on C12 equatorial; C15 on C12 axial; hydrogen bond O14-H···O10 2.23 Å,6.54
4,C3-C4-C5-C6 -65°; C4-C5-C6-O7 -174°; C5-C6-O7-C8 -180°; C6-O7-C8-C9 175°; O7-C8-C9-O10 -60°; C1 on C2 equatorial; C5 on C4 equatorial; C13 on C12 equatorial; C15 on C12 axial,7.69
5,C3-C4-C5-C6 81°; C4-C5-C6-O7 -60°; C5-C6-O7-C8 -178°; C6-O7-C8-C9 82°; O7-C8-C9-O10 56°; C1 on C2 equatorial; C5 on C4 equatorial; C13 on C12 equatorial; C15 on C12 axial; hydrogen bond O10-H···O7 2.29 Å,16.00

## C[C@H]1C[C@@H](CCOCCO)C[C@@](CO)(C(=O)O)C1

conformer,shape,relative energy (kJ/mol)
1,C3-C4-C5-C6 -175°; C4-C5-C6-O7 172°; C5-C6-O7-C8 177°; C6-O7-C8-C9 -83°; O7-C8-C9-O10 -55°; C1 on C2 equatorial; C5 on C4 equatorial; C13 on C12 axial; C15 on C12 equatorial; hydrogen bond O10-H···O7 2.26 Å; hydrogen bond O14-H···O16 2.11 Å,0.00
2,C3-C4-C5-C6 61°; C4-C5-C6-O7 -177°; C5-C6-O7-C8 -80°; C6-O7-C8-C9 176°; O7-C8-C9-O10 -61°; C1 on C2 equatorial; C5 on C4 equatorial; C13 on C12 axial; C15 on C12 equatorial; hydrogen bond O14-H···O16 2.10 Å,5.82
3,C3-C4-C5-C6 -179°; C4-C5-C6-O7 54°; C5-C6-O7-C8 180°; C6-O7-C8-C9 178°; O7-C8-C9-O10 180°; C1 on C2 equatorial; C5 on C4 equatorial; C13 on C12 axial; C15 on C12 equatorial,9.28
4,C3-C4-C5-C6 -65°; C4-C5-C6-O7 -174°; C5-C6-O7-C8 -179°; C6-O7-C8-C9 -82°; O7-C8-C9-O10 -178°; C1 on C2 equatorial; C5 on C4 equatorial; C13 on C12 axial; C15 on C12 equatorial; hydrogen bond O14-H···O16 2.11 Å,11.97
5,C3-C4-C5-C6 -59°; C4-C5-C6-O7 -56°; C5-C6-O7-C8 176°; C6-O7-C8-C9 -80°; O7-C8-C9-O10 -55°; C1 on C2 equatorial; C5 on C4 equatorial; C13 on C12 axial; C15 on C12 equatorial; hydrogen bond O10-H···O7 2.28 Å,19.24

## C[C@H]1C[C@H](CCc2cnc3ccccc3n2)CS1

conformer,shape,relative energy (kJ/mol)
1,C3-C4-C5-C6 60°; C4-C5-C6-C7 55°; C5-C6-C7-C8 76°,0.00
2,C3-C4-C5-C6 63°; C4-C5-C6-C7 60°; C5-C6-C7-C8 -113°,2.47
3,C3-C4-C5-C6 62°; C4-C5-C6-C7 58°; C5-C6-C7-C8 -120°,2.51
4,C3-C4-C5-C6 56°; C4-C5-C6-C7 54°; C5-C6-C7-C8 71°,2.71